Bond lengths and angles (calculated, gas phase, atoms numbered as in the SMILES, hydrogens last)

C[S@@](=O)[SiH2]OCCC#N

bond,length (Å)
C1-S2,1.807
S2=O3,1.511
S2-Si4,2.198
Si4-O5,1.622
O5-C6,1.424
C6-C7,1.523
C7-C8,1.461
C8#N9,1.156
C1-H10,1.087
C1-H11,1.088
C1-H12,1.090
Si4-H13,1.471
Si4-H14,1.470
C6-H15,1.088
C6-H16,1.091
C7-H17,1.091
C7-H18,1.090

angle,value (degrees)
C1-S2-O3,107.3
C1-S2-Si4,96.6
O3-S2-Si4,101.6
S2-Si4-O5,108.9
Si4-O5-C6,125.3
O5-C6-C7,109.4
C6-C7-C8,110.3
C7-C8-N9,178.0

C=C[C@@H]1CC[C@@](C(=O)OC)([C@H](OCC)Oc2ccncn2)NC1

bond,length (Å)
C1=C2,1.332
C2-C3,1.495
C3-C4,1.529
C4-C5,1.524
C5-C6,1.524
C6-C7,1.537
C7=O8,1.208
C7-O9,1.334
O9-C10,1.433
C6-C11,1.541
C11-O12,1.380
O12-C13,1.430
C13-C14,1.508
C11-O15,1.426
O15-C16,1.342
C16:C17,1.398
C17:C18,1.376
C18:N19,1.345
N19:C20,1.323
C20:N21,1.340
C6-N22,1.458
N22-C23,1.462
C23-C3,1.524
N21:C16,1.321
C1-H24,1.080
C1-H25,1.082
C2-H26,1.087
C3-H27,1.094
C4-H28,1.091
C4-H29,1.094
C5-H30,1.088
C5-H31,1.090
C10-H32,1.087
C10-H33,1.087
C10-H34,1.084
C11-H35,1.093
C13-H36,1.092
C13-H37,1.091
C14-H38,1.089
C14-H39,1.088
C14-H40,1.088
C17-H41,1.079
C18-H42,1.082
C20-H43,1.082
N22-H44,1.015
C23-H45,1.089
C23-H46,1.102

angle,value (degrees)
C1-C2-C3,124.7
C2-C3-C4,111.3
C2-C3-C23,110.7
C4-C3-C23,108.6
C3-C4-C5,111.1
C4-C5-C6,112.1
C5-C6-C7,114.2
C5-C6-C11,111.2
C5-C6-N22,110.0
C7-C6-C11,105.4
C7-C6-N22,109.8
C11-C6-N22,105.7
C6-C7-O8,121.9
C6-C7-O9,114.6